Calculated bond lengths and angles (gas phase, atoms numbered as in the SMILES, hydrogens last)

**C#CC/C=C/O[C@H](C=C)Cc1ccccc1**

| bond | length (Å) |
| --- | --- |
| C1#C2 | 1.205 |
| C2-C3 | 1.461 |
| C3-C4 | 1.504 |
| C4=C5 | 1.330 |
| C5-O6 | 1.362 |
| O6-C7 | 1.431 |
| C7-C8 | 1.497 |
| C8=C9 | 1.332 |
| C7-C10 | 1.528 |
| C10-C11 | 1.505 |
| C11:C12 | 1.396 |
| C12:C13 | 1.390 |
| C13:C14 | 1.391 |
| C14:C15 | 1.390 |
| C15:C16 | 1.391 |
| C16:C11 | 1.394 |
| C1-H17 | 1.061 |
| C3-H18 | 1.093 |
| C3-H19 | 1.092 |
| C4-H20 | 1.082 |
| C5-H21 | 1.083 |
| C7-H22 | 1.095 |
| C8-H23 | 1.084 |
| C9-H24 | 1.080 |
| C9-H25 | 1.083 |
| C10-H26 | 1.090 |
| C10-H27 | 1.091 |
| C12-H28 | 1.081 |
| C13-H29 | 1.081 |
| C14-H30 | 1.081 |
| C15-H31 | 1.081 |
| C16-H32 | 1.083 |

| angle | value (degrees) |
| --- | --- |
| C1-C2-C3 | 179.7 |
| C2-C3-C4 | 114.4 |
| C3-C4-C5 | 123.9 |
| C4-C5-O6 | 121.3 |
| C5-O6-C7 | 114.6 |
| O6-C7-C8 | 111.0 |
| O6-C7-C10 | 106.3 |
| C8-C7-C10 | 113.0 |
| C7-C8-C9 | 123.2 |
| C7-C10-C11 | 114.2 |
| C10-C11-C12 | 120.9 |
| C10-C11-C16 | 120.4 |
| C12-C11-C16 | 118.6 |
| C11-C12-C13 | 120.6 |

**C#CC/C=C\O[C@H](C=C)Cc1ccccc1**

| bond | length (Å) |
| --- | --- |
| C1#C2 | 1.205 |
| C2-C3 | 1.465 |
| C3-C4 | 1.503 |
| C4=C5 | 1.332 |
| C5-O6 | 1.361 |
| O6-C7 | 1.421 |
| C7-C8 | 1.500 |
| C8=C9 | 1.331 |
| C7-C10 | 1.528 |
| C10-C11 | 1.504 |
| C11:C12 | 1.394 |
| C12:C13 | 1.391 |
| C13:C14 | 1.390 |
| C14:C15 | 1.391 |
| C15:C16 | 1.389 |
| C16:C11 | 1.395 |
| C1-H17 | 1.061 |
| C3-H18 | 1.089 |
| C3-H19 | 1.091 |
| C4-H20 | 1.080 |
| C5-H21 | 1.083 |
| C7-H22 | 1.096 |
| C8-H23 | 1.085 |
| C9-H24 | 1.080 |
| C9-H25 | 1.081 |
| C10-H26 | 1.091 |
| C10-H27 | 1.091 |
| C12-H28 | 1.083 |
| C13-H29 | 1.081 |
| C14-H30 | 1.081 |
| C15-H31 | 1.081 |
| C16-H32 | 1.081 |

| angle | value (degrees) |
| --- | --- |
| C1-C2-C3 | 179.0 |
| C2-C3-C4 | 112.1 |
| C3-C4-C5 | 123.3 |
| C4-C5-O6 | 121.5 |
| C5-O6-C7 | 115.6 |
| O6-C7-C8 | 111.8 |
| O6-C7-C10 | 106.6 |
| C8-C7-C10 | 111.7 |
| C7-C8-C9 | 124.6 |
| C7-C10-C11 | 112.3 |
| C10-C11-C12 | 120.4 |
| C10-C11-C16 | 120.9 |
| C12-C11-C16 | 118.6 |
| C11-C12-C13 | 120.8 |

**C#CC/C=C/O[C@H](C=C)P(C)C**

| bond | length (Å) |
| --- | --- |
| C1#C2 | 1.205 |
| C2-C3 | 1.461 |
| C3-C4 | 1.507 |
| C4=C5 | 1.333 |
| C5-O6 | 1.361 |
| O6-C7 | 1.420 |
| C7-C8 | 1.498 |
| C8=C9 | 1.331 |
| C7-P10 | 1.866 |
| P10-C11 | 1.834 |
| P10-C12 | 1.833 |
| C1-H13 | 1.062 |
| C3-H14 | 1.092 |
| C3-H15 | 1.092 |
| C4-H16 | 1.081 |
| C5-H17 | 1.081 |
| C7-H18 | 1.097 |
| C8-H19 | 1.084 |
| C9-H20 | 1.080 |
| C9-H21 | 1.081 |
| C11-H22 | 1.089 |
| C11-H23 | 1.090 |
| C11-H24 | 1.090 |
| C12-H25 | 1.089 |
| C12-H26 | 1.089 |
| C12-H27 | 1.089 |

| angle | value (degrees) |
| --- | --- |
| C1-C2-C3 | 179.7 |
| C2-C3-C4 | 114.6 |
| C3-C4-C5 | 123.1 |
| C4-C5-O6 | 127.8 |
| C5-O6-C7 | 117.7 |
| O6-C7-C8 | 113.1 |
| O6-C7-P10 | 110.0 |
| C8-C7-P10 | 109.3 |
| C7-C8-C9 | 124.7 |
| C7-P10-C11 | 98.7 |
| C7-P10-C12 | 99.3 |
| C11-P10-C12 | 99.9 |